# Conformers of C1C[C@@H]2CS[C@@H](CN[C@H]3CCSC[C@H]4SCC[C@@H]34)C[C@@H]2C1, computed (isolated molecules, atoms numbered as in the SMILES, hydrogens last, ±0.4 kJ/mol)

conformer: shape, relative energy (kJ/mol)
- 1: S5-C6-C7-N8 178°; C6-C7-N8-C9 51°; C7-N8-C9-C10 71°; C2 on C3 equatorial; C7 on C6 equatorial; C21 on C20 axial, 0.00
- 2: S5-C6-C7-N8 -170°; C6-C7-N8-C9 -174°; C7-N8-C9-C10 78°; C2 on C3 equatorial; C7 on C6 equatorial; C21 on C20 axial, 1.12
- 3: S5-C6-C7-N8 -174°; C6-C7-N8-C9 67°; C7-N8-C9-C10 -77°; C2 on C3 equatorial; C7 on C6 equatorial; C21 on C20 axial, 13.37
- 4: S5-C6-C7-N8 83°; C6-C7-N8-C9 -56°; C7-N8-C9-C10 164°; C2 on C3 equatorial; C7 on C6 equatorial; C21 on C20 axial, 19.38
- 5: S5-C6-C7-N8 65°; C6-C7-N8-C9 176°; C7-N8-C9-C10 -77°, 20.47